# House of single atoms of S and Zn, Zn10S6, calculated

Start (Å):
Zn -4.15 0.03 0.02
S -2.17 0.10 0.09
Zn -0.23 0.08 -0.08
S 1.78 0.06 -0.03
Zn 3.69 -0.02 -0.01
Zn 4.18 1.37 -0.02
Zn 4.19 3.46 -0.03
S 4.20 5.32 -0.01
Zn 2.89 6.72 0.01
S 1.55 8.11 -0.14
S 0.17 9.42 -0.11
Zn -1.09 8.49 -0.04
Zn -2.49 7.16 0.07
S -3.86 5.71 -0.02
Zn -4.16 3.86 0.03
Zn -4.22 1.97 0.04

Relaxed: Zn4S3, Zn3S2, Zn2S and Zn
Energy released: 697 kcal/mol, ±2%

Heated to 2200 K, 1.5 ps at each temperature: Zn9S6 and Zn

* * *

# Pair of linked rings of single atoms of C and O, C12O12

Start (Å):
C 2.76 0.03 -0.08
C 2.37 1.34 -0.01
C 1.21 2.32 -0.05
C -0.08 2.64 0.01
C -1.36 2.44 -0.03
C -2.40 1.33 0.02
C -2.70 0.08 -0.12
C -2.24 -1.32 0.09
C -1.31 -2.45 -0.06
C -0.04 -2.82 -0.05
C 1.29 -2.38 0.00
C 2.32 -1.25 -0.11
O 5.62 -0.03 -0.01
O 5.16 -0.05 1.33
O 4.09 0.03 2.17
O 2.73 0.04 2.61
O 1.33 -0.08 2.45
O 0.49 -0.16 1.24
O 0.16 -0.06 0.00
O 0.35 0.01 -1.37
O 1.38 -0.02 -2.43
O 2.69 -0.02 -2.75
O 4.16 -0.04 -2.41
O 5.10 0.00 -1.27

Relaxed: C12, 2 O3 and 3 O2 (oxygen)
Energy released: 650 kcal/mol, ±2%

Relaxed positions (Å):
C 2.30 -0.14 -0.79
C 2.17 1.21 -0.59
C 1.48 2.05 -0.01
C 0.47 2.53 0.78
C -0.49 2.19 1.46
C -1.38 1.32 2.04
C -1.67 0.13 2.15
C -1.53 -1.21 1.95
C -0.85 -2.06 1.38
C 0.17 -2.53 0.59
C 1.14 -2.20 -0.09
C 2.02 -1.33 -0.67
O 6.48 0.96 -0.99
O 4.82 0.81 2.82
O 4.72 0.69 1.62
O 1.79 -0.12 2.53
O 1.30 -0.34 3.62
O -1.21 0.33 -1.10
O -0.81 -0.29 -2.14
O -1.10 -1.52 -2.21
O 1.56 -0.88 -3.95
O 2.82 -0.93 -4.11
O 3.49 0.06 -3.67
O 5.37 0.85 -1.45

Heated to 2200 K, 1.5 ps at each temperature: C12, O3, 4 O2 and O

* * *

# Spiral of single atoms of S and Zn, Zn17S12

Start (Å):
Zn -0.65 1.21 -0.02
S -2.10 -0.14 -0.00
S -1.56 -2.03 0.00
Zn 0.20 -3.21 0.01
Zn 2.23 -2.71 -0.05
S 3.79 -1.15 0.11
S 4.16 0.88 0.04
S 3.61 2.87 0.01
Zn 1.88 4.36 -0.03
S 0.17 5.19 0.04
Zn -2.07 4.96 0.04
Zn -4.05 3.98 -0.12
Zn -5.23 2.40 0.05
Zn -6.14 0.52 0.09
Zn -6.13 -1.76 -0.00
Zn -5.52 -3.74 -0.05
S -4.15 -5.55 -0.01
S -2.45 -6.53 0.03
Zn -0.28 -7.21 0.08
S 1.70 -7.28 -0.02
S 3.89 -6.50 0.02
Zn 5.63 -5.38 -0.04
Zn 7.08 -3.76 -0.08
Zn 8.00 -1.80 0.11
S 8.26 0.35 0.01
S 8.19 2.50 0.08
Zn 7.46 4.56 0.02
Zn 6.07 6.24 -0.01
Zn 4.64 7.80 -0.09

Relaxed: Zn17S12
Energy released: 2402 kJ/mol, ±2%

Relaxed positions (Å):
Zn (-0.49, 1.78, 0.77); S (-2.12, 0.29, 0.87); S (-2.59, -3.60, 1.51); Zn (-1.09, -1.65, 1.39); Zn (1.21, -2.44, 1.71); S (2.99, -1.07, 2.28); S (2.10, 0.17, 0.84); S (3.29, 1.88, 0.79); Zn (1.40, 3.28, 0.74); S (2.03, 5.50, 0.45); Zn (0.15, 5.40, -0.86); Zn (-1.54, 3.73, -1.26); Zn (-2.90, 1.70, -1.41); Zn (-3.83, -0.48, -1.34); Zn (-3.63, -2.57, -0.21); Zn (-0.56, -4.16, 0.74); S (0.20, -4.81, -1.35); S (-0.26, -6.89, -1.22); Zn (1.32, -6.93, 0.22); S (2.79, -5.80, 1.35); S (1.16, -4.86, 2.35); Zn (2.26, -3.92, -0.34); Zn (3.64, -1.92, 0.04); Zn (5.17, -0.45, -0.95); S (5.28, 1.12, -2.77); S (6.76, 1.23, -1.15); Zn (4.88, 2.66, -1.08); Zn (3.90, 4.73, -0.59); Zn (5.16, 7.11, -1.31)

Heated to 2200 K, 1.5 ps at each temperature: 2 Zn6S6 and 5 Zn